## Calculated electron affinities of radicals (gas phase, 298.15 K, ±0.02 eV)

radical: anion, electron affinity (eV)
- C#CCC1=CN=C[N]1: C#CCc1cnc[n-]1, 2.645
- [C]#CCc1cnc[nH]1: [C-]#CCc1cnc[nH]1, 3.538